Isomers, calculated (gas phase, 298.15 K, machine-learned potential, ±0.011 eV):

**C10H15NOS**

isomer,relative enthalpy (eV)
CN(/C=C/c1cccs1)CCCO,0.000
CN(/C=C\c1cccs1)CCCO,0.177

**C7H12ClNO**

isomer,relative enthalpy (eV)
C=CC[C@H](Cl)CNC(C)=O,0.000
C=CCCN(C=O)CCCl,0.591

**C13H25NO**

isomer,relative enthalpy (eV)
CC(=O)N[C@H]1CCCC[C@H](C(C)C)CC1,0.000
CC(=O)N[C@H]1CCCC[C@@H](C(C)C)CC1,0.008